**Conformers of CC(C)[C@H]1O[C@](O)(SCC(F)F)[C@@H](N(C)C)[C@@H]1[N+](=O)[O-], computed (gas phase, atoms numbered as in the SMILES, hydrogens last, from a machine-learned potential, ±0.004 eV)**

conformer	shape	energy above the lowest (eV)
1	C1-C2-C4-O5 171°; O5-C6-O7-H29 106°; O5-C6-S8-C9 71°; C6-S8-C9-C10 -79°; S8-C9-C10-F11 -179°; hydrogen bond O7-H···N14 1.95 Å	0.000
2	C1-C2-C4-O5 58°; O5-C6-O7-H29 111°; O5-C6-S8-C9 50°; C6-S8-C9-C10 83°; S8-C9-C10-F11 -176°; hydrogen bond O7-H···N14 1.98 Å	0.007
3	C1-C2-C4-O5 56°; O5-C6-O7-H29 -73°; O5-C6-S8-C9 164°; C6-S8-C9-C10 -104°; S8-C9-C10-F11 67°	0.019
4	C1-C2-C4-O5 58°; O5-C6-O7-H29 -69°; O5-C6-S8-C9 -176°; C6-S8-C9-C10 -58°; S8-C9-C10-F11 -170°	0.057
5	C1-C2-C4-O5 52°; O5-C6-O7-H29 132°; O5-C6-S8-C9 -52°; C6-S8-C9-C10 -111°; S8-C9-C10-F11 -57°; hydrogen bond O7-H···N14 1.99 Å	0.059